Calculated electron affinities of radicals (gas phase, 298.15 K, from a machine-learned potential, ±2 kJ/mol)

radical,anion,electron affinity (kJ/mol)
C=CC1C[C](C(C)(C)C)C(=O)O1,C=CC1C[C-](C(C)(C)C)C(=O)O1,170